**Bonds broken and formed, calculated (gas phase, 298.15 K, bond dissociation enthalpies in kJ/mol, machine-learned potential, ±2 kJ/mol)**

CC(=O)ONC(=S)NCCl + hydrogen fluoride, F → FCCl + CC(=O)ONC(N)=S: ΔH 36.0 kJ/mol
  broken: C-N in CC(=O)ONC(=S)NCCl 340.4, F-H in hydrogen fluoride, F 570.3
  formed: C-F in FCCl 459.0, N-H in CC(=O)ONC(N)=S 415.7

CC(O)C(N)=O + hydrogen fluoride, F → fluoromethane, CF + NC(=O)CO: ΔH 73.4 kJ/mol
  broken: C-C in CC(O)C(N)=O 319.9, F-H in hydrogen fluoride, F 570.3
  formed: C-F in fluoromethane, CF 461.5, C-H in NC(=O)CO 355.3